Electron affinities of radicals, calculated (isolated molecules, 298.15 K, ±2 kJ/mol):

radical: anion | electron affinity (kJ/mol)
[CH2]C(=O)CNC(=O)c1cccc(Cl)c1: [CH2-]C(=O)CNC(=O)c1cccc(Cl)c1 | 247.5
CC(=O)C[N]C(=O)c1cccc(Cl)c1: CC(=O)C[N-]C(=O)c1cccc(Cl)c1 | 337.9